Acidities, calculated (isolated molecules, 298.15 K, machine-learned potential, ±0.5 kcal/mol)

**C#Cc1ccnc(OC(C)=O)n1**

ion formed                 atom  deprotonation enthalpy (kcal/mol)
[C-]#Cc1ccnc(OC(C)=O)n1    C     356.4
C#Cc1ccnc(OC([CH2-])=O)n1  C     359.2

**C#Cc1ccnc(S(C)(=O)=O)n1**

ion formed                    atom  deprotonation enthalpy (kcal/mol)
[C-]#Cc1ccnc(S(C)(=O)=O)n1    C     350.2
C#Cc1ccnc(S([CH2-])(=O)=O)n1  C     363.2